Proton affinities (calculated, gas phase, 298.15 K, machine-learned potential, ±0.02 eV)

O=C(O)CC1OC1Br

{"ion_formed": "OC(=[OH+])CC1OC1Br", "atom": "O", "proton_affinity_ev": 8.582}

O=C(O)CC1OC1Cl

{"ion_formed": "OC(=[OH+])CC1OC1Cl", "atom": "O", "proton_affinity_ev": 8.570}

OB(O)C1OC1C1CO1

{"ion_formed": "OB(O)C1OC1C1C[OH+]1", "atom": "O", "proton_affinity_ev": 8.585}
{"ion_formed": "OB(O)C1[OH+]C1C1CO1", "atom": "O", "proton_affinity_ev": 8.440}